Calculated heats of reaction (isolated molecules, 298.15 K, from a machine-learned potential, ±2 kJ/mol)

reaction,type,heat of reaction (kJ/mol),ΔG (kJ/mol),log10 K
NCN=CCC(N)=O + [H][H] ⇌ NCNCCC(N)=O,hydrogenation of the C=N bond,-84.0,-47.0,8.2
NCN=CCC(N)=O + ClCl ⇌ NCN=CC(Cl)C(N)=O + Cl,chlorination of a saturated carbon,-105.6,-104.0,18.2
NCN=CCC(N)=O + C ⇌ CC(N)=O + CC=NCN,exchange of groups with methane,13.6,-1.3,0.2
NCN=CCC(N)=O + C ⇌ CCC=NCN + NC=O,exchange of groups with methane,40.4,28.9,-5.1